## Conformers, computed (isolated molecules, atoms numbered as in the SMILES, hydrogens last, ±0.4 kJ/mol)

### CCOC(=O)[C@]1(F)C[C@@H](NS(=O)(=O)[C@H]2C[C@H]2S(C)(=O)=O)[C@H](S)[C@H]1F

conformer: shape | relative energy (kJ/mol)
1: C1-C2-O3-C4 83°; C2-O3-C4-O5 1°; O3-C4-C6-F7 6°; C8-C9-N10-S11 -98°; C9-N10-S11-O12 174°; hydrogen bond N10-H···O19 1.98 Å | 0.0
2: C1-C2-O3-C4 -83°; C2-O3-C4-O5 0°; O3-C4-C6-F7 7°; C8-C9-N10-S11 -55°; C9-N10-S11-O12 -12°; hydrogen bond N10-H···O19 1.97 Å | 7.5
3: C1-C2-O3-C4 179°; C2-O3-C4-O5 0°; O3-C4-C6-F7 -173°; C8-C9-N10-S11 -66°; C9-N10-S11-O12 3°; hydrogen bond N10-H···O19 2.09 Å | 10.6
4: C1-C2-O3-C4 -82°; C2-O3-C4-O5 0°; O3-C4-C6-F7 9°; C8-C9-N10-S11 -130°; C9-N10-S11-O12 167°; hydrogen bond N10-H···O20 2.03 Å | 12.2
5: C1-C2-O3-C4 -178°; C2-O3-C4-O5 -1°; O3-C4-C6-F7 -171°; C8-C9-N10-S11 -125°; C9-N10-S11-O12 -165°; hydrogen bond N10-H···O20 2.04 Å | 27.0

### CCOC(=O)[C@]1(F)C[C@@H](NS(=O)(=O)[C@H]2C[C@H]2S(C)(=O)=O)[C@@H](S)[C@@H]1F

1: C1-C2-O3-C4 -82°; C2-O3-C4-O5 -1°; O3-C4-C6-F7 -43°; C8-C9-N10-S11 -103°; C9-N10-S11-O12 -179°; hydrogen bond N10-H···O19 2.07 Å | 0.0
2: C1-C2-O3-C4 82°; C2-O3-C4-O5 3°; O3-C4-C6-F7 -15°; C8-C9-N10-S11 -128°; C9-N10-S11-O12 20°; hydrogen bond N10-H···O19 1.97 Å | 6.9
3: C1-C2-O3-C4 82°; C2-O3-C4-O5 2°; O3-C4-C6-F7 -36°; C8-C9-N10-S11 -157°; C9-N10-S11-O12 168°; hydrogen bond N10-H···O19 2.15 Å | 9.3
4: C1-C2-O3-C4 176°; C2-O3-C4-O5 1°; O3-C4-C6-F7 -38°; C8-C9-N10-S11 -166°; C9-N10-S11-O12 -134° | 12.0
5: C1-C2-O3-C4 -83°; C2-O3-C4-O5 -1°; O3-C4-C6-F7 -47°; C8-C9-N10-S11 -159°; C9-N10-S11-O12 -148° | 12.9